**Geometry (computed, isolated molecules, Å, at the energy minimum)**

14
C4H6O3S
O -1.1007 -0.5572 -0.7927
C 0.4663 0.8967 0.2773
H -0.3414 -2.3452 -1.5264
H -1.3530 1.9922 -0.0807
H 1.9074 -0.9108 -1.3112
H -2.2114 0.1872 1.4154
H -0.2089 2.7439 1.0655
C 1.1198 -1.3996 -0.7314
S -1.4984 1.0583 2.1366
O 1.6410 1.1108 0.4636
C -0.6415 1.8098 0.7195
C 0.0479 -0.3867 -0.4453
H 1.5700 -1.6935 0.2218
O 0.6029 -2.5058 -1.4119

Structure: O=C(CO)C(=O)CS

40
C12H20FN3O2S2
C -2.2033 0.3534 -2.2041
H 0.5574 0.2274 -1.7161
H 2.2545 -3.9078 1.4515
O -0.4257 -0.2061 1.3125
H 1.6227 -2.8467 2.7155
H 2.4850 3.1957 -0.4471
C -0.9610 1.0762 1.6269
S -2.3103 0.9064 2.7798
N -3.7433 1.6360 -2.9949
F 1.0781 -2.1875 -1.0892
C -2.7837 1.5419 -3.8428
H 1.5378 1.5025 1.0088
C 2.4494 -0.4126 1.5713
H -1.8886 -0.7910 -0.4971
H 0.1620 -2.3498 0.6864
C 2.3862 -2.9442 1.9425
H -1.0830 -1.4285 -1.9365
C -1.3254 -0.5172 -1.3854
H -4.4604 0.0920 2.2613
C 0.9329 -1.7366 0.2209
C 0.4867 -0.2496 0.2240
C 2.2998 2.5133 -1.2739
H -0.2211 1.7006 2.1322
H -2.7050 2.0041 -4.8093
N -0.1392 0.2356 -0.9796
C 1.7716 0.5302 0.5804
C -3.5242 0.1154 1.7089
S 2.8527 0.8492 -0.8466
H 2.8874 2.8277 -2.1330
H -1.2962 1.5737 0.7168
H 1.9161 -0.3674 2.5228
H -3.6642 0.6828 0.7909
O -1.7678 0.7493 -3.4288
H -3.2247 -0.9045 1.4803
H 3.3608 -2.9441 2.4299
N -3.3555 0.8443 -1.9014
H 3.0276 -1.9248 0.1629
H 3.4923 -0.1564 1.7450
C 2.2772 -1.8024 0.9481
H 1.2443 2.5196 -1.5334

Structure: CSCO[C@@]1(NCc2nnco2)[C@H](SC)C[C@@H](C)[C@@H]1F

29
C11H13N3OS
H 0.3693 2.8354 -0.0104
C 3.6042 -0.5954 -1.3315
C 3.4029 0.2342 -0.2298
H 4.2307 0.4630 0.4255
C 2.1406 0.7572 0.0188
S -3.5412 -0.5187 2.7537
H -0.8362 0.6568 1.8414
H 0.4537 -0.6121 -2.5771
H -0.7809 1.2075 -1.5394
N 5.9614 -1.5672 -1.8002
C 1.2855 -0.3697 -1.9306
C -4.3962 -0.2089 1.1995
H -5.3947 0.1370 1.4543
H 1.9823 1.3870 0.8820
H -4.4637 -1.1190 0.6090
C 4.9076 -1.1344 -1.5921
N -1.2192 -0.1464 1.3678
C -0.3156 0.9977 -0.5731
C -1.9743 -1.1319 2.0940
H -2.1589 -1.9645 1.4201
H -1.4079 -1.4810 2.9549
H -3.8884 0.5616 0.6242
H -1.1984 2.5910 0.3419
N -0.2898 2.1457 0.3268
C 1.0769 0.4664 -0.8324
C 2.5391 -0.9017 -2.1819
H 2.7019 -1.5486 -3.0312
C -1.1459 -0.1479 0.0194
O -1.6448 -0.9929 -0.7037

Structure: CSCNC(=O)[C@@H](N)c1ccc(C#N)cc1

27
C11H13NO2
N -3.1417 0.9542 -2.6091
C 0.4954 -0.1859 -0.5813
H -4.0390 -0.5911 -1.5940
H -0.3344 0.1081 1.3828
C -1.9525 -0.4892 -1.0978
O 0.4741 1.8897 0.7016
H -0.7242 -3.2366 3.1373
H 0.5294 -1.2684 -0.4528
C -1.9924 1.5966 -2.8232
H -1.9894 -1.3325 -0.4206
H 2.9985 -1.3764 2.3718
H 1.6506 0.6266 2.5809
O 2.9090 0.7839 0.9509
H -0.2974 2.1394 0.1868
H 1.3816 0.1266 -1.1333
C 1.7929 0.1930 1.5855
C 1.0166 -2.0613 2.2846
C -0.7888 1.2561 -2.2139
C -3.1019 -0.0745 -1.7564
H 2.4051 -1.6820 0.7536
C 2.1231 -1.2863 1.7296
C -0.7539 0.1857 -1.3239
H 2.6620 1.6954 0.7663
H 0.1108 1.8131 -2.4396
H -2.0345 2.4257 -3.5180
C 0.5171 0.4698 0.7993
C 0.0839 -2.6795 2.7328

Structure: C#CC[C@@H](O)[C@@H](O)Cc1ccncc1

22
C8H5F3N4OS
F -1.7311 -0.1386 1.7190
N -0.8195 3.6885 -3.3070
C 0.8208 -2.4635 1.7946
C 0.3070 -1.2640 1.3753
H -2.4077 2.9807 -0.6102
C -0.5076 -0.3871 2.2475
N -1.7256 3.8595 -2.4057
N -0.4470 0.9302 -0.7136
C -1.6949 2.9270 -1.4172
N 1.5565 -2.9786 0.7687
H -1.0778 0.7905 0.0572
H 0.7215 -2.9667 2.7385
S 0.1435 2.3462 -2.9968
H 2.0453 -3.8538 0.7974
C 1.5334 -2.1337 -0.2960
H 2.0516 -2.3392 -1.2145
O 1.2704 0.1421 -1.9374
F 0.0539 0.8125 2.4384
C 0.5660 0.0416 -0.9460
F -0.7108 -0.9336 3.4443
C 0.7599 -1.0449 0.0324
C -0.7078 1.9847 -1.5688

Structure: O=C(Nc1cnns1)c1c[nH]cc1C(F)(F)F